## Calculated isomers (gas phase, 298.15 K)

### C13H15FO (±1 kJ/mol)

| isomer | ΔH relative to the lowest isomer listed (kJ/mol) |
| --- | --- |
| C=C[C@@H](Cc1ccccc1)OC/C=C/F | 0 |
| C=C[C@@H](Cc1ccccc1)OC/C=C\F | 3 |

### C14H16O2 (±1.1 kJ/mol)

| isomer | ΔH relative to the lowest isomer listed (kJ/mol) |
| --- | --- |
| C=CC(=C)CO/C=C\c1ccc(OC)cc1 | 0 |
| C=CC(=C)CO/C=C/c1ccc(OC)cc1 | 1 |

### C17H29NO4S (±4 kJ/mol)

| isomer | ΔH relative to the lowest isomer listed (kJ/mol) |
| --- | --- |
| CO[C@@H]1[C@@H](CCO)C[C@H](CS[C@H]2CC[C@@H]3CCC[C@@H]32)N1C(=O)O | 0 |
| CC(=O)N[C@@H]1C[C@]2(C)C[C@@H]2O[C@H]1S(=O)(=O)C1CCCCCCC1 | 149 |

### C11H19BrO4S (±1.1 kJ/mol)

| isomer | ΔH relative to the lowest isomer listed (kJ/mol) |
| --- | --- |
| C[C@@]1(S(C)(=O)=O)C[C@H]2OC[C@](Br)(CCO)[C@H]2C1 | 0 |
| C[C@@]1(S(C)(=O)=O)C[C@H]2OC[C@@](Br)(CCO)[C@H]2C1 | 5 |
| C[C@@]1(S(C)(=O)=O)C[C@@H]2OC[C@](Br)(CCO)[C@@H]2C1 | 5 |
| C[C@@]1(S(C)(=O)=O)C[C@@H]2OC[C@@](Br)(CCO)[C@H]2C1 | 61 |

### C11H15N3O6S (±4 kJ/mol)

| isomer | ΔH relative to the lowest isomer listed (kJ/mol) |
| --- | --- |
| COC(=O)[C@@]1(NC(=O)c2c[nH]c(S(C)(=O)=O)n2)C[C@@H]1CO | 0 |
| CS(=O)(=O)[C@@H](O)C1(C(=O)Oc2cnncn2)CCOCC1 | 104 |
| C[C@@H](O[C@@]1(N)[C@@H]([N+](=O)[O-])[C@@H]1Oc1cccnc1)S(C)(=O)=O | 391 |

### C9H11ClF6N4O3 (±1.4 kJ/mol)

| isomer | ΔH relative to the lowest isomer listed (kJ/mol) |
| --- | --- |
| CN[C@@H](C(=O)N([C@@H]1CN[C@](F)([N+](=O)[O-])[C@H]1Cl)C(F)(F)F)C(F)F | 0 |
| CN[C@@H](C(=O)N([C@@H]1CN[C@@](F)([N+](=O)[O-])[C@H]1Cl)C(F)(F)F)C(F)F | 10 |
| CN[C@@H](C(=O)N([C@@H]1CN[C@](F)([N+](=O)[O-])[C@@H]1Cl)C(F)(F)F)C(F)F | 19 |
| CN[C@@H](C(=O)N([C@@H]1CN[C@@](F)([N+](=O)[O-])[C@@H]1Cl)C(F)(F)F)C(F)F | 32 |

### C14H25NOS3Si (±1.3 kJ/mol)

| isomer | ΔH relative to the lowest isomer listed (kJ/mol) |
| --- | --- |
| CS[C@@H]1CC[C@](C#N)([Si](C)(C)CCO[C@@H]2CCCS2)S1 | 0 |
| CS[C@@H]1CC[C@@](C#N)([Si](C)(C)CCO[C@H]2CCCS2)S1 | 8 |
| CS[C@@H]1CC[C@](C#N)([Si](C)(C)CCO[C@H]2CCCS2)S1 | 9 |
| CS[C@@H]1CC[C@@](C#N)([Si](C)(C)CCO[C@@H]2CCCS2)S1 | 10 |

### C6H9NO3 (±0.8 kJ/mol)

| isomer | ΔH relative to the lowest isomer listed (kJ/mol) |
| --- | --- |
| O=[N+]([O-])/C(=C\CO)C1CC1 | 0 |
| O=[N+]([O-])/C(=C/CO)C1CC1 | 5 |